Computed conformers (gas phase, atoms numbered as in the SMILES, hydrogens last, ±0.4 kJ/mol)

**CS(=O)(=O)CS[C@H]1C[C@@H]2CCCNCC[C@H]2O[C@H](NN)C1**

conformer: shape | energy above the lowest (kJ/mol)
- 1: C1-S2-C5-S6 -165°; S2-C5-S6-C7 -57°; C5-S6-C7-C8 177°; O17-C18-N19-N20 54°; C18-N19-N20-H45 -34° | 0.00
- 2: C1-S2-C5-S6 -54°; S2-C5-S6-C7 -101°; C5-S6-C7-C8 81°; O17-C18-N19-N20 58°; C18-N19-N20-H45 -31° | 4.52
- 3: C1-S2-C5-S6 59°; S2-C5-S6-C7 79°; C5-S6-C7-C8 77°; O17-C18-N19-N20 177°; C18-N19-N20-H45 145° | 5.77
- 4: C1-S2-C5-S6 -51°; S2-C5-S6-C7 -64°; C5-S6-C7-C8 180°; O17-C18-N19-N20 71°; C18-N19-N20-H45 37°; hydrogen bond N19-H···O3 2.17 Å | 6.18
- 5: C1-S2-C5-S6 56°; S2-C5-S6-C7 67°; C5-S6-C7-C8 49°; O17-C18-N19-N20 67°; C18-N19-N20-H45 32° | 9.68

**C=C(C)c1nccc([Si](C)(C)C)n1**

- 1: C1-C2-C4-N5 4°; C7-C8-Si9-C10 3° | 0.00
- 2: C1-C2-C4-N5 179°; C7-C8-Si9-C10 1° | 0.54

**C[C@H](C[SiH3])OC(=O)CCC#N**

- 1: C1-C2-C3-Si4 66°; C1-C2-O5-C6 -157°; C2-O5-C6-O7 1°; O5-C6-C8-C9 -176°; C6-C8-C9-C10 -179° | 0.00
- 2: C1-C2-C3-Si4 -172°; C1-C2-O5-C6 -82°; C2-O5-C6-O7 0°; O5-C6-C8-C9 177°; C6-C8-C9-C10 -180° | 0.34
- 3: C1-C2-C3-Si4 67°; C1-C2-O5-C6 -157°; C2-O5-C6-O7 1°; O5-C6-C8-C9 158°; C6-C8-C9-C10 -69° | 1.42
- 4: C1-C2-C3-Si4 65°; C1-C2-O5-C6 -80°; C2-O5-C6-O7 0°; O5-C6-C8-C9 -156°; C6-C8-C9-C10 69° | 2.96

**CSCC(C)(C)N1CCN(CC[C@]2(S)CCOC2)[C@H]1/C=N/O**

- 1: C1-S2-C3-C4 -176°; S2-C3-C4-C5 60°; C3-C4-N7-C8 73°; C9-N10-C11-C12 73°; N10-C11-C12-C13 59° | 0.00
- 2: C1-S2-C3-C4 95°; S2-C3-C4-C5 -57°; C3-C4-N7-C8 69°; C9-N10-C11-C12 164°; N10-C11-C12-C13 -66° | 5.29
- 3: C1-S2-C3-C4 -95°; S2-C3-C4-C5 53°; C3-C4-N7-C8 69°; C9-N10-C11-C12 -58°; N10-C11-C12-C13 -171° | 12.34
- 4: C1-S2-C3-C4 174°; S2-C3-C4-C5 58°; C3-C4-N7-C8 -178°; C9-N10-C11-C12 -60°; N10-C11-C12-C13 177° | 16.40

**CSCC(C)(C)N1CCN(CC[C@]2(S)CCOC2)[C@H]1/C=N\O**

- 1: C1-S2-C3-C4 -74°; S2-C3-C4-C5 -155°; C3-C4-N7-C8 -169°; C9-N10-C11-C12 166°; N10-C11-C12-C13 -71° | 0.00
- 2: C1-S2-C3-C4 -87°; S2-C3-C4-C5 -170°; C3-C4-N7-C8 -155°; C9-N10-C11-C12 70°; N10-C11-C12-C13 62° | 3.55
- 3: C1-S2-C3-C4 176°; S2-C3-C4-C5 -161°; C3-C4-N7-C8 -59°; C9-N10-C11-C12 -77°; N10-C11-C12-C13 -59° | 6.12
- 4: C1-S2-C3-C4 -177°; S2-C3-C4-C5 -171°; C3-C4-N7-C8 -169°; C9-N10-C11-C12 164°; N10-C11-C12-C13 172°; hydrogen bond O22-H···N10 1.79 Å | 8.49
- 5: C1-S2-C3-C4 177°; S2-C3-C4-C5 42°; C3-C4-N7-C8 71°; C9-N10-C11-C12 -74°; N10-C11-C12-C13 177° | 8.78

**COCC/C(=N/O)C1CC1**

- 1: C1-O2-C3-C4 178°; O2-C3-C4-C5 -68°; C3-C4-C5-N6 -90°; C5-N6-O7-H18 178°; C4-C5-C8-C9 -80° | 0.00
- 2: C1-O2-C3-C4 -179°; O2-C3-C4-C5 -180°; C3-C4-C5-N6 -105°; C5-N6-O7-H18 177°; C4-C5-C8-C9 -72° | 2.67
- 3: C1-O2-C3-C4 66°; O2-C3-C4-C5 53°; C3-C4-C5-N6 -105°; C5-N6-O7-H18 -179°; C4-C5-C8-C9 1° | 3.21
- 4: C1-O2-C3-C4 176°; O2-C3-C4-C5 -68°; C3-C4-C5-N6 -103°; C5-N6-O7-H18 179°; C4-C5-C8-C9 143° | 3.41
- 5: C1-O2-C3-C4 177°; O2-C3-C4-C5 -62°; C3-C4-C5-N6 -96°; C5-N6-O7-H18 180°; C4-C5-C8-C9 51° | 7.61